## Computed acidities of Sc1cnccc1Br (isolated molecules, 298.15 K, ±1.9 kJ/mol)

| ion formed | atom | deprotonation enthalpy (kJ/mol) |
| --- | --- | --- |
| [S-]c1cnccc1Br | S | 1378 |